**Computed enthalpies of isomers (gas phase, 298.15 K)**

**C7H13NO4 (±2 kJ/mol)**

| isomer | ΔH relative to the lowest isomer listed (kJ/mol) |
| --- | --- |
| CN(CC(=O)O)C(=O)CCCO | 19.9 |
| COC[C@@H](O)CC(=O)CC(N)=O | 77.6 |
| CC(C)[C@@H](N)C(=O)OCC(=O)O | 0.0 |

**C12H22N2S3 (±1.1 kJ/mol)**

| isomer | ΔH relative to the lowest isomer listed (kJ/mol) |
| --- | --- |
| S[C@@H]1S[C@@H]2CCCN[C@@H]2[C@@H]2CCNCSC[C@H]21 | 18.3 |
| S[C@@H]1S[C@@H]2CCCN[C@H]2[C@@H]2CCNCSC[C@H]21 | 0.0 |
| S[C@@H]1S[C@H]2CCCN[C@@H]2[C@H]2CCNCSC[C@@H]21 | 13.1 |
| S[C@@H]1S[C@@H]2CCCN[C@@H]2[C@@H]2CCNCSC[C@@H]21 | 35.5 |

**C11H20N6O2S2 (±1.3 kJ/mol)**

| isomer | ΔH relative to the lowest isomer listed (kJ/mol) |
| --- | --- |
| CN(c1cnn[nH]1)[C@@]12C[C@H](S(N)(=O)=O)CC[C@@H]1CNCS2 | 6.7 |
| CN(c1cnn[nH]1)[C@@]12C[C@@H](S(N)(=O)=O)CC[C@H]1CNCS2 | 43.2 |
| CN(c1cnn[nH]1)[C@@]12C[C@H](S(N)(=O)=O)CC[C@H]1CNCS2 | 13.7 |
| CN(c1cnn[nH]1)[C@@]12C[C@@H](S(N)(=O)=O)CC[C@@H]1CNCS2 | 0.0 |

**C4H7ClO (±0.7 kJ/mol)**

| isomer | ΔH relative to the lowest isomer listed (kJ/mol) |
| --- | --- |
| OC/C=C\CCl | 7.8 |
| OC/C=C/CCl | 0.0 |

**C12H16F2N2O4S (±1.3 kJ/mol)**

| isomer | ΔH relative to the lowest isomer listed (kJ/mol) |
| --- | --- |
| C#C[C@@]1(N)O[C@@H](C(F)(F)S(C)(=O)=O)[C@@H]2CC[C@@H](C(N)=O)[C@H]21 | 33.5 |
| C#C[C@@]1(N)O[C@@H](C(F)(F)S(C)(=O)=O)[C@@H]2CC[C@H](C(N)=O)[C@H]21 | 18.9 |
| C#C[C@@]1(N)O[C@@H](C(F)(F)S(C)(=O)=O)[C@H]2CC[C@@H](C(N)=O)[C@@H]21 | 33.1 |
| C#C[C@@]1(N)O[C@@H](C(F)(F)S(C)(=O)=O)[C@@H]2CC[C@H](C(N)=O)[C@@H]21 | 0.0 |

**C8H10O2S (±0.9 kJ/mol)**

| isomer | ΔH relative to the lowest isomer listed (kJ/mol) |
| --- | --- |
| OCC[C@@H]1O[C@@H]1c1cccs1 | 0.0 |
| OCC[C@@H]1O[C@H]1c1cccs1 | 2.0 |